**Electron affinities of radicals (computed, isolated molecules, 298.15 K, machine-learned potential, ±3 kJ/mol)**

| radical | anion | electron affinity (kJ/mol) |
| --- | --- | --- |
| COC(=O)[CH]C=Cc1cccc(C(N)=O)c1 | COC(=O)[CH-]C=Cc1cccc(C(N)=O)c1 | 208.4 |
| COC(=O)CC=Cc1cccc(C([NH])=O)c1 | COC(=O)CC=Cc1cccc(C([NH-])=O)c1 | 302.9 |